Isomers, computed (gas phase, 298.15 K)

C4H8FNO2S (±0.018 eV)

| isomer | ΔH relative to the lowest isomer listed (eV) |
| --- | --- |
| CS(=O)(=O)[C@H]1N[C@@H]1CF | 0.852 |
| CS(=O)(=O)C/N=C/CF | 0.454 |
| CS(=O)(=O)[C@H]1C[N@]1CF | 0.973 |
| CS(=O)(=O)CC(=N)CF | 0.000 |

C8H6F2N6O (±0.03 eV)

| isomer | ΔH relative to the lowest isomer listed (eV) |
| --- | --- |
| NC(=O)Cc1cnnc2nc(C(F)F)nnc12 | 1.691 |
| O=C(Nc1cncnc1C(F)F)c1nnc[nH]1 | 0.000 |

C9H10N2O6 (±0.012 eV)

| isomer | ΔH relative to the lowest isomer listed (eV) |
| --- | --- |
| NC(=O)[C@]1(O)OCC[C@@H]1OC(=O)c1cnco1 | 0.000 |
| NC(=O)[C@]1(O)OCC[C@H]1OC(=O)c1cnco1 | 0.060 |